Computed bond strengths (gas phase, 298.15 K, from a machine-learned potential, ±2 kJ/mol)

CC(=O)Nc1cccc(NCCl)c1

{"bond": "C-H", "radicals_formed": "CC(=O)Nc1[c]ccc(NCCl)c1 + hydrogen atom, [H]", "bond_dissociation_enthalpy_kj_per_mol": 477}
{"bond": "C-H", "radicals_formed": "CC(=O)Nc1cc[c]c(NCCl)c1 + hydrogen atom, [H]", "bond_dissociation_enthalpy_kj_per_mol": 475}
{"bond": "C-H", "radicals_formed": "CC(=O)Nc1c[c]cc(NCCl)c1 + hydrogen atom, [H]", "bond_dissociation_enthalpy_kj_per_mol": 472}
{"bond": "C-H", "radicals_formed": "CC(=O)Nc1[c]c(NCCl)ccc1 + hydrogen atom, [H]", "bond_dissociation_enthalpy_kj_per_mol": 472}
{"bond": "C-N", "radicals_formed": "CC([NH])=O + ClCNc1c[c]ccc1", "bond_dissociation_enthalpy_kj_per_mol": 462}
{"bond": "C-N", "radicals_formed": "CC(=O)Nc1c[c]ccc1 + [NH]CCl", "bond_dissociation_enthalpy_kj_per_mol": 433}
{"bond": "C-H", "radicals_formed": "[CH2]C(=O)Nc1cccc(NCCl)c1 + hydrogen atom, [H]", "bond_dissociation_enthalpy_kj_per_mol": 410}
{"bond": "N-H", "radicals_formed": "CC(=O)[N]c1cccc(NCCl)c1 + hydrogen atom, [H]", "bond_dissociation_enthalpy_kj_per_mol": 403}
{"bond": "C-H", "radicals_formed": "CC(=O)Nc1cccc(N[CH]Cl)c1 + hydrogen atom, [H]", "bond_dissociation_enthalpy_kj_per_mol": 397}
{"bond": "N-H", "radicals_formed": "CC(=O)Nc1cccc([N]CCl)c1 + hydrogen atom, [H]", "bond_dissociation_enthalpy_kj_per_mol": 389}
{"bond": "C-C", "radicals_formed": "methyl radical, [CH3] + O=[C]Nc1cccc(NCCl)c1", "bond_dissociation_enthalpy_kj_per_mol": 368}
{"bond": "C-N", "radicals_formed": "acetyl radical, C[C]=O + [NH]c1cccc(NCCl)c1", "bond_dissociation_enthalpy_kj_per_mol": 350}
{"bond": "C-Cl", "radicals_formed": "[CH2]Nc1cccc(NC(C)=O)c1 + chlorine atom, [Cl]", "bond_dissociation_enthalpy_kj_per_mol": 329}
{"bond": "C-N", "radicals_formed": "CC(=O)Nc1cccc([NH])c1 + [CH2]Cl", "bond_dissociation_enthalpy_kj_per_mol": 316}

CC(=O)Nc1cccc(NCN)c1

{"bond": "C-H", "radicals_formed": "CC(=O)Nc1[c]ccc(NCN)c1 + hydrogen atom, [H]", "bond_dissociation_enthalpy_kj_per_mol": 477}
{"bond": "C-H", "radicals_formed": "CC(=O)Nc1cc[c]c(NCN)c1 + hydrogen atom, [H]", "bond_dissociation_enthalpy_kj_per_mol": 472}
{"bond": "C-H", "radicals_formed": "CC(=O)Nc1c[c]cc(NCN)c1 + hydrogen atom, [H]", "bond_dissociation_enthalpy_kj_per_mol": 471}
{"bond": "C-H", "radicals_formed": "CC(=O)Nc1[c]c(NCN)ccc1 + hydrogen atom, [H]", "bond_dissociation_enthalpy_kj_per_mol": 464}
{"bond": "C-N", "radicals_formed": "CC([NH])=O + NCNc1c[c]ccc1", "bond_dissociation_enthalpy_kj_per_mol": 461}
{"bond": "N-H", "radicals_formed": "CC(=O)Nc1cccc(NC[NH])c1 + hydrogen atom, [H]", "bond_dissociation_enthalpy_kj_per_mol": 423}
{"bond": "C-N", "radicals_formed": "CC(=O)Nc1c[c]ccc1 + [NH]CN", "bond_dissociation_enthalpy_kj_per_mol": 423}
{"bond": "C-H", "radicals_formed": "[CH2]C(=O)Nc1cccc(NCN)c1 + hydrogen atom, [H]", "bond_dissociation_enthalpy_kj_per_mol": 417}
{"bond": "N-H", "radicals_formed": "CC(=O)[N]c1cccc(NCN)c1 + hydrogen atom, [H]", "bond_dissociation_enthalpy_kj_per_mol": 400}
{"bond": "C-H", "radicals_formed": "CC(=O)Nc1cccc(N[CH]N)c1 + hydrogen atom, [H]", "bond_dissociation_enthalpy_kj_per_mol": 380}
{"bond": "N-H", "radicals_formed": "CC(=O)Nc1cccc([N]CN)c1 + hydrogen atom, [H]", "bond_dissociation_enthalpy_kj_per_mol": 375}
{"bond": "C-C", "radicals_formed": "methyl radical, [CH3] + NCNc1cccc(N[C]=O)c1", "bond_dissociation_enthalpy_kj_per_mol": 367}
{"bond": "C-N", "radicals_formed": "acetyl radical, C[C]=O + [NH]c1cccc(NCN)c1", "bond_dissociation_enthalpy_kj_per_mol": 348}
{"bond": "C-N", "radicals_formed": "[CH2]Nc1cccc(NC(C)=O)c1 + amino radical, [NH2]", "bond_dissociation_enthalpy_kj_per_mol": 335}
{"bond": "C-N", "radicals_formed": "CC(=O)Nc1cccc([NH])c1 + [CH2]N", "bond_dissociation_enthalpy_kj_per_mol": 293}

CC(=O)Nc1cccc(NCO)c1

{"bond": "C-H", "radicals_formed": "CC(=O)Nc1[c]ccc(NCO)c1 + hydrogen atom, [H]", "bond_dissociation_enthalpy_kj_per_mol": 478}
{"bond": "C-H", "radicals_formed": "CC(=O)Nc1cc[c]c(NCO)c1 + hydrogen atom, [H]", "bond_dissociation_enthalpy_kj_per_mol": 474}
{"bond": "C-H", "radicals_formed": "CC(=O)Nc1c[c]cc(NCO)c1 + hydrogen atom, [H]", "bond_dissociation_enthalpy_kj_per_mol": 472}
{"bond": "C-N", "radicals_formed": "CC([NH])=O + OCNc1c[c]ccc1", "bond_dissociation_enthalpy_kj_per_mol": 463}
{"bond": "C-H", "radicals_formed": "CC(=O)Nc1[c]c(NCO)ccc1 + hydrogen atom, [H]", "bond_dissociation_enthalpy_kj_per_mol": 461}
{"bond": "O-H", "radicals_formed": "CC(=O)Nc1cccc(NC[O])c1 + hydrogen atom, [H]", "bond_dissociation_enthalpy_kj_per_mol": 448}
{"bond": "C-N", "radicals_formed": "CC(=O)Nc1c[c]ccc1 + [NH]CO", "bond_dissociation_enthalpy_kj_per_mol": 428}
{"bond": "C-H", "radicals_formed": "[CH2]C(=O)Nc1cccc(NCO)c1 + hydrogen atom, [H]", "bond_dissociation_enthalpy_kj_per_mol": 410}
{"bond": "N-H", "radicals_formed": "CC(=O)[N]c1cccc(NCO)c1 + hydrogen atom, [H]", "bond_dissociation_enthalpy_kj_per_mol": 402}
{"bond": "C-H", "radicals_formed": "CC(=O)Nc1cccc(N[CH]O)c1 + hydrogen atom, [H]", "bond_dissociation_enthalpy_kj_per_mol": 396}
{"bond": "N-H", "radicals_formed": "CC(=O)Nc1cccc([N]CO)c1 + hydrogen atom, [H]", "bond_dissociation_enthalpy_kj_per_mol": 380}
{"bond": "C-O", "radicals_formed": "[CH2]Nc1cccc(NC(C)=O)c1 + hydroxyl radical, [OH]", "bond_dissociation_enthalpy_kj_per_mol": 378}
{"bond": "C-C", "radicals_formed": "methyl radical, [CH3] + O=[C]Nc1cccc(NCO)c1", "bond_dissociation_enthalpy_kj_per_mol": 369}
{"bond": "C-N", "radicals_formed": "acetyl radical, C[C]=O + [NH]c1cccc(NCO)c1", "bond_dissociation_enthalpy_kj_per_mol": 350}
{"bond": "C-N", "radicals_formed": "CC(=O)Nc1cccc([NH])c1 + [CH2]O", "bond_dissociation_enthalpy_kj_per_mol": 318}

CC(=O)Nc1cccc(NCS(C)(=O)=O)c1

{"bond": "C-H", "radicals_formed": "CC(=O)Nc1cc[c]c(NCS(C)(=O)=O)c1 + hydrogen atom, [H]", "bond_dissociation_enthalpy_kj_per_mol": 472}
{"bond": "C-H", "radicals_formed": "CC(=O)Nc1c[c]cc(NCS(C)(=O)=O)c1 + hydrogen atom, [H]", "bond_dissociation_enthalpy_kj_per_mol": 471}
{"bond": "C-H", "radicals_formed": "CC(=O)Nc1[c]ccc(NCS(C)(=O)=O)c1 + hydrogen atom, [H]", "bond_dissociation_enthalpy_kj_per_mol": 471}
{"bond": "C-N", "radicals_formed": "CC([NH])=O + CS(=O)(=O)CNc1c[c]ccc1", "bond_dissociation_enthalpy_kj_per_mol": 459}
{"bond": "C-H", "radicals_formed": "CC(=O)Nc1[c]c(NCS(C)(=O)=O)ccc1 + hydrogen atom, [H]", "bond_dissociation_enthalpy_kj_per_mol": 457}
{"bond": "C-H", "radicals_formed": "[CH2]S(=O)(=O)CNc1cccc(NC(C)=O)c1 + hydrogen atom, [H]", "bond_dissociation_enthalpy_kj_per_mol": 436}
{"bond": "C-N", "radicals_formed": "CC(=O)Nc1c[c]ccc1 + CS(=O)(=O)C[NH]", "bond_dissociation_enthalpy_kj_per_mol": 426}
{"bond": "C-H", "radicals_formed": "[CH2]C(=O)Nc1cccc(NCS(C)(=O)=O)c1 + hydrogen atom, [H]", "bond_dissociation_enthalpy_kj_per_mol": 410}
{"bond": "N-H", "radicals_formed": "CC(=O)[N]c1cccc(NCS(C)(=O)=O)c1 + hydrogen atom, [H]", "bond_dissociation_enthalpy_kj_per_mol": 396}
{"bond": "N-H", "radicals_formed": "CC(=O)Nc1cccc([N]CS(C)(=O)=O)c1 + hydrogen atom, [H]", "bond_dissociation_enthalpy_kj_per_mol": 370}
{"bond": "C-C", "radicals_formed": "methyl radical, [CH3] + CS(=O)(=O)CNc1cccc(N[C]=O)c1", "bond_dissociation_enthalpy_kj_per_mol": 369}
{"bond": "C-H", "radicals_formed": "CC(=O)Nc1cccc(N[CH]S(C)(=O)=O)c1 + hydrogen atom, [H]", "bond_dissociation_enthalpy_kj_per_mol": 363}
{"bond": "C-N", "radicals_formed": "acetyl radical, C[C]=O + CS(=O)(=O)CNc1cccc([NH])c1", "bond_dissociation_enthalpy_kj_per_mol": 347}
{"bond": "C-N", "radicals_formed": "CC(=O)Nc1cccc([NH])c1 + [CH2]S(C)(=O)=O", "bond_dissociation_enthalpy_kj_per_mol": 320}
{"bond": "C-S", "radicals_formed": "CC(=O)Nc1cccc(NC[S](=O)=O)c1 + methyl radical, [CH3]", "bond_dissociation_enthalpy_kj_per_mol": 282}
{"bond": "C-S", "radicals_formed": "[CH2]Nc1cccc(NC(C)=O)c1 + C[S](=O)=O", "bond_dissociation_enthalpy_kj_per_mol": 263}

CC(=O)Nc1cccc(NCc2ccccc2)c1

{"bond": "C-H", "radicals_formed": "CC(=O)Nc1[c]ccc(NCc2ccccc2)c1 + hydrogen atom, [H]", "bond_dissociation_enthalpy_kj_per_mol": 477}
{"bond": "C-H", "radicals_formed": "CC(=O)Nc1cc[c]c(NCc2ccccc2)c1 + hydrogen atom, [H]", "bond_dissociation_enthalpy_kj_per_mol": 476}
{"bond": "C-H", "radicals_formed": "CC(=O)Nc1cccc(NCc2cc[c]cc2)c1 + hydrogen atom, [H]", "bond_dissociation_enthalpy_kj_per_mol": 471}
{"bond": "C-H", "radicals_formed": "CC(=O)Nc1c[c]cc(NCc2ccccc2)c1 + hydrogen atom, [H]", "bond_dissociation_enthalpy_kj_per_mol": 471}
{"bond": "C-H", "radicals_formed": "CC(=O)Nc1cccc(NCc2c[c]ccc2)c1 + hydrogen atom, [H]", "bond_dissociation_enthalpy_kj_per_mol": 470}
{"bond": "C-H", "radicals_formed": "CC(=O)Nc1cccc(NCc2[c]cccc2)c1 + hydrogen atom, [H]", "bond_dissociation_enthalpy_kj_per_mol": 469}
{"bond": "C-H", "radicals_formed": "CC(=O)Nc1[c]c(NCc2ccccc2)ccc1 + hydrogen atom, [H]", "bond_dissociation_enthalpy_kj_per_mol": 468}
{"bond": "C-N", "radicals_formed": "CC([NH])=O + [c]1cccc(NCc2ccccc2)c1", "bond_dissociation_enthalpy_kj_per_mol": 461}
{"bond": "C-N", "radicals_formed": "CC(=O)Nc1c[c]ccc1 + [NH]Cc1ccccc1", "bond_dissociation_enthalpy_kj_per_mol": 427}
{"bond": "C-H", "radicals_formed": "[CH2]C(=O)Nc1cccc(NCc2ccccc2)c1 + hydrogen atom, [H]", "bond_dissociation_enthalpy_kj_per_mol": 410}
{"bond": "N-H", "radicals_formed": "CC(=O)[N]c1cccc(NCc2ccccc2)c1 + hydrogen atom, [H]", "bond_dissociation_enthalpy_kj_per_mol": 401}
{"bond": "C-C", "radicals_formed": "[CH2]Nc1cccc(NC(C)=O)c1 + phenyl radical, [c]1ccccc1", "bond_dissociation_enthalpy_kj_per_mol": 393}
{"bond": "N-H", "radicals_formed": "CC(=O)Nc1cccc([N]Cc2ccccc2)c1 + hydrogen atom, [H]", "bond_dissociation_enthalpy_kj_per_mol": 374}
{"bond": "C-C", "radicals_formed": "methyl radical, [CH3] + O=[C]Nc1cccc(NCc2ccccc2)c1", "bond_dissociation_enthalpy_kj_per_mol": 366}
{"bond": "C-N", "radicals_formed": "acetyl radical, C[C]=O + [NH]c1cccc(NCc2ccccc2)c1", "bond_dissociation_enthalpy_kj_per_mol": 348}
{"bond": "C-H", "radicals_formed": "CC(=O)Nc1cccc(N[CH]c2ccccc2)c1 + hydrogen atom, [H]", "bond_dissociation_enthalpy_kj_per_mol": 335}
{"bond": "C-N", "radicals_formed": "CC(=O)Nc1cccc([NH])c1 + benzyl radical, [CH2]c1ccccc1", "bond_dissociation_enthalpy_kj_per_mol": 258}

CC(=O)OCNc1cccc(Br)c1

{"bond": "C-H", "radicals_formed": "CC(=O)OCNc1cc[c]c(Br)c1 + hydrogen atom, [H]", "bond_dissociation_enthalpy_kj_per_mol": 481}
{"bond": "C-H", "radicals_formed": "CC(=O)OCNc1[c]c(Br)ccc1 + hydrogen atom, [H]", "bond_dissociation_enthalpy_kj_per_mol": 476}
{"bond": "C-H", "radicals_formed": "CC(=O)OCNc1[c]ccc(Br)c1 + hydrogen atom, [H]", "bond_dissociation_enthalpy_kj_per_mol": 474}
{"bond": "C-H", "radicals_formed": "CC(=O)OCNc1c[c]cc(Br)c1 + hydrogen atom, [H]", "bond_dissociation_enthalpy_kj_per_mol": 471}
{"bond": "C-N", "radicals_formed": "CC(=O)OC[NH] + Brc1c[c]ccc1", "bond_dissociation_enthalpy_kj_per_mol": 437}
{"bond": "C-O", "radicals_formed": "acetyl radical, C[C]=O + [O]CNc1cccc(Br)c1", "bond_dissociation_enthalpy_kj_per_mol": 427}
{"bond": "C-H", "radicals_formed": "[CH2]C(=O)OCNc1cccc(Br)c1 + hydrogen atom, [H]", "bond_dissociation_enthalpy_kj_per_mol": 412}
{"bond": "C-H", "radicals_formed": "CC(=O)O[CH]Nc1cccc(Br)c1 + hydrogen atom, [H]", "bond_dissociation_enthalpy_kj_per_mol": 409}
{"bond": "C-C", "radicals_formed": "methyl radical, [CH3] + O=[C]OCNc1cccc(Br)c1", "bond_dissociation_enthalpy_kj_per_mol": 394}
{"bond": "N-H", "radicals_formed": "CC(=O)OC[N]c1cccc(Br)c1 + hydrogen atom, [H]", "bond_dissociation_enthalpy_kj_per_mol": 390}
{"bond": "C-O", "radicals_formed": "CC([O])=O + [CH2]Nc1cccc(Br)c1", "bond_dissociation_enthalpy_kj_per_mol": 357}
{"bond": "C-Br", "radicals_formed": "CC(=O)OCNc1c[c]ccc1 + bromine atom, [Br]", "bond_dissociation_enthalpy_kj_per_mol": 343}
{"bond": "C-N", "radicals_formed": "[CH2]OC(C)=O + [NH]c1cccc(Br)c1", "bond_dissociation_enthalpy_kj_per_mol": 330}

CC(=O)OCNc1cccc(C(C)(C)C)c1

{"bond": "C-H", "radicals_formed": "CC(=O)OCNc1[c]ccc(C(C)(C)C)c1 + hydrogen atom, [H]", "bond_dissociation_enthalpy_kj_per_mol": 472}
{"bond": "C-H", "radicals_formed": "CC(=O)OCNc1c[c]cc(C(C)(C)C)c1 + hydrogen atom, [H]", "bond_dissociation_enthalpy_kj_per_mol": 469}
{"bond": "C-H", "radicals_formed": "CC(=O)OCNc1cc[c]c(C(C)(C)C)c1 + hydrogen atom, [H]", "bond_dissociation_enthalpy_kj_per_mol": 469}
{"bond": "C-H", "radicals_formed": "CC(=O)OCNc1[c]c(C(C)(C)C)ccc1 + hydrogen atom, [H]", "bond_dissociation_enthalpy_kj_per_mol": 464}
{"bond": "C-N", "radicals_formed": "CC(=O)OC[NH] + CC(C)(C)c1c[c]ccc1", "bond_dissociation_enthalpy_kj_per_mol": 435}
{"bond": "C-H", "radicals_formed": "[CH2]C(C)(C)c1cccc(NCOC(C)=O)c1 + hydrogen atom, [H]", "bond_dissociation_enthalpy_kj_per_mol": 426}
{"bond": "C-O", "radicals_formed": "acetyl radical, C[C]=O + CC(C)(C)c1cccc(NC[O])c1", "bond_dissociation_enthalpy_kj_per_mol": 426}
{"bond": "C-H", "radicals_formed": "[CH2]C(=O)OCNc1cccc(C(C)(C)C)c1 + hydrogen atom, [H]", "bond_dissociation_enthalpy_kj_per_mol": 412}
{"bond": "C-C", "radicals_formed": "CC(=O)OCNc1c[c]ccc1 + tert-butyl radical, C[C](C)C", "bond_dissociation_enthalpy_kj_per_mol": 410}
{"bond": "C-H", "radicals_formed": "CC(=O)O[CH]Nc1cccc(C(C)(C)C)c1 + hydrogen atom, [H]", "bond_dissociation_enthalpy_kj_per_mol": 408}
{"bond": "C-C", "radicals_formed": "methyl radical, [CH3] + CC(C)(C)c1cccc(NCO[C]=O)c1", "bond_dissociation_enthalpy_kj_per_mol": 392}
{"bond": "N-H", "radicals_formed": "CC(=O)OC[N]c1cccc(C(C)(C)C)c1 + hydrogen atom, [H]", "bond_dissociation_enthalpy_kj_per_mol": 385}
{"bond": "C-O", "radicals_formed": "CC([O])=O + [CH2]Nc1cccc(C(C)(C)C)c1", "bond_dissociation_enthalpy_kj_per_mol": 357}
{"bond": "C-N", "radicals_formed": "[CH2]OC(C)=O + CC(C)(C)c1cccc([NH])c1", "bond_dissociation_enthalpy_kj_per_mol": 325}
{"bond": "C-C", "radicals_formed": "C[C](C)c1cccc(NCOC(C)=O)c1 + methyl radical, [CH3]", "bond_dissociation_enthalpy_kj_per_mol": 318}